Calculated positions (Å), molecules relaxed and distorted. Atoms in the order of the SMILES, hydrogens last

## C=C(C)CC(=O)OCCN

Relaxed:
atom x y z
C1 -0.063 1.537 2.189
C2 0.776 0.558 1.844
C3 0.871 -0.735 2.595
C4 1.690 0.702 0.651
C5 1.294 -0.272 -0.432
O6 1.802 -1.349 -0.620
O7 0.258 0.198 -1.143
C8 -0.268 -0.690 -2.143
C9 -1.591 -0.109 -2.587
N10 -2.601 -0.007 -1.545
H11 -0.717 1.435 3.043
H12 -0.108 2.461 1.630
H13 0.154 -0.766 3.413
H14 1.874 -0.865 3.005
H15 0.692 -1.586 1.937
H16 2.717 0.470 0.932
H17 1.636 1.715 0.259
H18 0.445 -0.760 -2.965
H19 -0.389 -1.682 -1.706
H20 -1.422 0.886 -2.999
H21 -1.981 -0.728 -3.397
H22 -2.227 0.512 -0.760
H23 -2.841 -0.926 -1.198

5.240 eV higher:
atom x y z
C1 -0.090 1.602 2.146
C2 0.760 0.505 1.772
C3 1.002 -0.733 2.577
C4 1.618 0.602 0.598
C5 1.359 -0.210 -0.428
O6 1.684 -1.320 -0.751
O7 0.175 0.259 -1.217
C8 -0.105 -0.643 -2.082
C9 -1.436 -0.170 -2.628
N10 -2.614 -0.057 -1.492
H11 -0.626 1.328 3.025
H12 -0.230 2.427 1.679
H13 0.058 -0.819 3.576
H14 1.829 -0.900 2.972
H15 0.659 -1.550 1.918
H16 2.611 0.442 0.887
H17 1.574 1.745 0.356
H18 0.430 -0.741 -2.937
H19 -0.369 -1.704 -1.753
H20 -1.418 0.782 -2.959
H21 -2.018 -0.784 -3.334
H22 -2.248 0.422 -0.760
H23 -2.831 -0.919 -1.190

## N#C[C@@H]1CC[C@@H](CC(=O)O)C1=O

Relaxed:
atom x y z
N1 -0.244 -3.486 2.517
C2 -0.373 -2.601 1.783
C3 -0.520 -1.520 0.822
C4 -0.267 -1.910 -0.640
C5 0.031 -0.568 -1.317
C6 0.894 0.180 -0.299
C7 0.867 1.697 -0.342
C8 -0.497 2.244 -0.020
O9 -1.440 1.591 0.350
O10 -0.551 3.576 -0.182
C11 0.451 -0.354 1.060
O12 0.812 0.062 2.126
H13 -1.518 -1.083 0.922
H14 0.603 -2.565 -0.691
H15 -1.111 -2.435 -1.080
H16 -0.899 -0.028 -1.488
H17 0.535 -0.694 -2.273
H18 1.934 -0.146 -0.405
H19 1.557 2.108 0.397
H20 1.177 2.080 -1.313
H21 -1.442 3.850 0.071

5.680 eV higher:
atom x y z
N1 -0.294 -3.539 2.551
C2 -0.419 -2.677 1.672
C3 -0.593 -1.643 0.974
C4 -0.157 -1.809 -0.485
C5 0.028 -0.496 -1.436
C6 0.885 0.249 -0.152
C7 0.981 1.750 -0.238
C8 -0.478 2.326 -0.036
O9 -1.449 1.636 0.589
O10 -0.549 3.618 -0.335
C11 0.469 -0.311 1.145
O12 0.797 0.137 2.110
H13 -1.484 -0.895 0.924
H14 0.526 -2.652 -0.561
H15 -1.047 -2.437 -1.179
H16 -0.978 -0.064 -1.483
H17 0.653 -0.839 -2.266
H18 1.965 -0.054 -0.524
H19 1.691 2.045 0.476
H20 1.123 2.141 -1.193
H21 -1.486 3.765 0.138

## C[C@@H]1N[C@@H]1c1ccc(C#N)cc1

0.362 eV higher:
atom x y z
C1 2.591 0.179 -0.716
C2 2.063 -1.209 -0.917
N3 1.057 -1.334 -2.003
C4 0.616 -1.503 -0.578
C5 -0.356 -0.530 -0.035
C6 -0.729 -0.634 1.313
C7 -1.552 0.287 1.925
C8 -2.076 1.296 1.130
C9 -2.973 2.243 1.748
N10 -3.702 3.024 2.214
C11 -1.725 1.443 -0.224
C12 -0.864 0.501 -0.759
H13 1.814 0.938 -0.743
H14 3.400 0.383 -1.459
H15 3.049 0.250 0.326
H16 2.692 -2.018 -0.802
H17 1.072 -2.224 -2.474
H18 0.408 -2.482 -0.267
H19 -0.276 -1.461 1.933
H20 -1.858 0.163 2.999
H21 -2.139 2.249 -0.803
H22 -0.574 0.585 -1.808

Relaxed:
atom x y z
C1 2.607 0.165 -0.692
C2 2.022 -1.196 -0.918
N3 1.027 -1.323 -1.989
C4 0.602 -1.526 -0.598
C5 -0.338 -0.536 -0.015
C6 -0.709 -0.660 1.325
C7 -1.571 0.254 1.909
C8 -2.077 1.308 1.146
C9 -2.968 2.260 1.745
N10 -3.685 3.029 2.232
C11 -1.719 1.436 -0.196
C12 -0.853 0.516 -0.771
H13 1.845 0.935 -0.788
H14 3.387 0.365 -1.425
H15 3.044 0.232 0.304
H16 2.714 -2.022 -0.804
H17 1.114 -2.215 -2.458
H18 0.424 -2.547 -0.279
H19 -0.317 -1.478 1.914
H20 -1.857 0.158 2.947
H21 -2.121 2.251 -0.780
H22 -0.571 0.596 -1.810

## C#CC/C=C/C(=O)OC[S@@](C)=O

1.615 eV higher:
atom x y z
C1 -3.979 -1.488 1.271
C2 -3.776 -0.871 0.228
C3 -3.515 -0.161 -1.053
C4 -2.025 0.088 -1.383
C5 -1.136 -0.265 -0.611
C6 0.283 0.030 -1.054
O7 0.575 0.620 -2.105
O8 1.192 -0.491 -0.067
C9 2.601 -0.215 -0.352
S10 3.138 1.284 0.223
C11 2.925 0.971 1.929
O12 4.538 1.366 0.026
H13 -4.102 -2.058 2.130
H14 -4.005 -0.685 -1.804
H15 -4.064 0.877 -0.958
H16 -1.811 0.624 -2.258
H17 -1.207 -0.819 0.340
H18 2.798 -0.241 -1.478
H19 3.146 -0.962 0.016
H20 1.878 0.718 2.100
H21 3.507 0.096 2.177
H22 3.166 1.821 2.502

Relaxed:
atom x y z
C1 -3.931 -1.520 1.229
C2 -3.766 -0.906 0.207
C3 -3.542 -0.160 -1.028
C4 -2.099 0.095 -1.344
C5 -1.069 -0.300 -0.596
C6 0.307 0.011 -1.023
O7 0.637 0.593 -2.021
O8 1.198 -0.470 -0.109
C9 2.562 -0.241 -0.408
S10 3.131 1.363 0.246
C11 2.866 0.946 1.971
O12 4.595 1.353 0.016
H13 -4.090 -2.063 2.128
H14 -3.995 -0.697 -1.865
H15 -4.064 0.798 -0.974
H16 -1.894 0.643 -2.257
H17 -1.204 -0.848 0.324
H18 2.743 -0.212 -1.479
H19 3.148 -1.018 0.078
H20 1.813 0.721 2.128
H21 3.497 0.095 2.220
H22 3.157 1.815 2.557

## O=[N+]([O-])c1ccc(/C=C/C=C\S)cc1

Relaxed:
atom x y z
O1 1.558 4.933 -1.509
N2 1.149 4.420 -0.479
O3 0.967 5.018 0.573
C4 0.855 2.984 -0.504
C5 0.389 2.372 0.654
C6 0.117 1.016 0.627
C7 0.304 0.265 -0.542
C8 0.032 -1.168 -0.619
C9 -0.545 -1.922 0.337
C10 -0.766 -3.340 0.188
C11 -1.390 -4.118 1.091
S12 -2.098 -3.501 2.571
C13 0.778 0.919 -1.686
C14 1.054 2.278 -1.678
H15 0.253 2.960 1.548
H16 -0.233 0.538 1.531
H17 0.321 -1.650 -1.546
H18 -0.864 -1.466 1.266
H19 -0.402 -3.813 -0.716
H20 -1.510 -5.176 0.913
H21 -2.312 -4.692 3.132
H22 0.928 0.352 -2.594
H23 1.416 2.790 -2.555

4.561 eV higher:
atom x y z
O1 1.641 4.932 -1.474
N2 1.119 4.350 -0.541
O3 0.964 5.000 0.586
C4 0.829 3.060 -0.361
C5 0.305 2.445 0.650
C6 0.122 1.030 0.629
C7 0.333 0.203 -0.660
C8 0.099 -1.174 -0.601
C9 -0.440 -1.901 0.496
C10 -0.871 -3.374 0.218
C11 -1.382 -4.166 1.081
S12 -2.102 -3.404 2.473
C13 0.858 0.918 -1.658
C14 1.068 2.212 -1.679
H15 0.286 3.075 1.479
H16 -0.141 0.481 1.484
H17 0.221 -1.675 -1.525
H18 -0.795 -1.314 1.166
H19 -0.304 -3.700 -0.648
H20 -1.511 -5.220 0.952
H21 -2.388 -4.723 3.228
H22 1.086 0.311 -2.752
H23 1.414 2.777 -2.583

## CC(=O)OCC(=O)SCCCO

Relaxed:
atom x y z
C1 2.289 -1.765 3.207
C2 1.475 -0.690 2.560
O3 1.872 0.120 1.766
O4 0.187 -0.743 2.972
C5 -0.671 0.149 2.286
C6 -0.868 -0.286 0.841
O7 -0.530 -1.366 0.428
S8 -1.675 0.946 -0.133
C9 -1.748 0.052 -1.705
C10 -0.428 0.056 -2.462
C11 0.013 1.439 -2.883
O12 -1.014 1.990 -3.701
H13 3.342 -1.569 3.045
H14 2.019 -2.716 2.751
H15 2.065 -1.828 4.268
H16 -0.284 1.167 2.308
H17 -1.628 0.108 2.800
H18 -2.526 0.549 -2.280
H19 -2.061 -0.964 -1.476
H20 0.348 -0.401 -1.850
H21 -0.552 -0.559 -3.356
H22 0.179 2.065 -2.002
H23 0.953 1.370 -3.436
H24 -0.761 2.880 -3.950

1.378 eV higher:
atom x y z
C1 2.327 -1.772 3.226
C2 1.495 -0.762 2.565
O3 1.863 0.144 1.827
O4 0.281 -0.751 2.970
C5 -0.636 0.136 2.266
C6 -0.881 -0.288 0.843
O7 -0.498 -1.368 0.473
S8 -1.691 0.939 -0.090
C9 -1.767 -0.010 -1.641
C10 -0.363 0.098 -2.491
C11 -0.013 1.527 -2.816
O12 -1.035 1.971 -3.723
H13 3.305 -1.520 3.140
H14 2.020 -2.759 2.719
H15 2.050 -1.770 4.229
H16 -0.247 1.208 2.226
H17 -1.608 0.093 2.784
H18 -2.522 0.546 -2.272
H19 -2.109 -0.960 -1.466
H20 0.318 -0.419 -1.897
H21 -0.564 -0.538 -3.340
H22 0.249 2.068 -1.970
H23 0.934 1.362 -3.387
H24 -0.710 2.879 -4.011